**Proton affinities (computed, gas phase, 298.15 K, ±2 kJ/mol)**

CC(Br)=C=O

| ion formed | atom | proton affinity (kJ/mol) |
| --- | --- | --- |
| CC(Br)=C=[OH+] | O | 675 |

CC(=O)CNC(=O)OCC(N)=O

| ion formed | atom | proton affinity (kJ/mol) |
| --- | --- | --- |
| CC(=O)CNC(=O)OCC(N)=[OH+] | O | 919 |
| CC(=O)CNC(=[OH+])OCC(N)=O | O | 916 |

CC(=O)OC(CC1CC1)[N+](=O)[O-]

| ion formed | atom | proton affinity (kJ/mol) |
| --- | --- | --- |
| CC(=[OH+])OC(CC1CC1)[N+](=O)[O-] | O | 799 |

OB(O)NC(=S)Nc1ccc(F)cc1

| ion formed | atom | proton affinity (kJ/mol) |
| --- | --- | --- |
| OB(O)NC(=[SH+])Nc1ccc(F)cc1 | S | 914 |
| OB([OH2+])NC(=S)Nc1ccc(F)cc1 | O | 752 |

OC1COC(S)C1

| ion formed | atom | proton affinity (kJ/mol) |
| --- | --- | --- |
| OC1COC([SH2+])C1 | S | 828 |
| OC1C[OH+]C(S)C1 | O | 823 |
| [OH2+]C1COC(S)C1 | O | 816 |

CC1CCC(=O)C(O)C1

| ion formed | atom | proton affinity (kJ/mol) |
| --- | --- | --- |
| CC1CCC(=[OH+])C(O)C1 | O | 832 |

COC(=O)C1c2onnc2SC1N

| ion formed | atom | proton affinity (kJ/mol) |
| --- | --- | --- |
| COC(=O)C1c2onnc2SC1[NH3+] | N | 889 |
| COC(=O)C1c2on[nH+]c2SC1N | N | 843 |
| COC(=O)C1c2o[nH+]nc2SC1N | N | 812 |